# Acidities of NC1CCCCC1O, computed (gas phase, 298.15 K, ±1.9 kJ/mol)

ion formed	atom	deprotonation enthalpy (kJ/mol)
NC1CCCCC1[O-]	O	1551.2
[NH-]C1CCCCC1O	N	1602.7